Vibrations (calculated, gas phase, harmonic)

**N#Cc1n[nH]nc1S[C@@H](O)[C@@H]1CC[C@@H]2OCC[C@@H]2S1, C11H14N4O2S2**

Harmonic vibrations (cm^-1): 8, 15, 31, 47, 68, 96, 109, 155, 171, 179, 230, 262, 276, 292, 314, 333, 361, 393, 399, 421, 460, 488, 500, 525, 544, 574, 590, 595, 623, 695, 708, 732, 753, 769, 803, 842, 868, 894, 933, 966, 977, 995, 1001, 1020, 1058, 1088, 1090, 1102, 1120, 1132, 1153, 1171, 1176, 1209, 1212, 1232, 1247, 1266, 1283, 1294, 1299, 1311, 1321, 1329, 1344, 1349, 1365, 1383, 1393, 1408, 1435, 1439, 1463, 1488, 1493, 1508, 1518, 1538, 2299, 3039, 3046, 3048, 3054, 3056, 3067, 3068, 3078, 3090, 3095, 3103, 3135, 3668, 3729
Zero-point energy: 161.3 kcal/mol
Entropy at 298.15 K (vibrations below 60 cm^-1 counted as 60): 566.2 J/(mol K)
Rotational constants (GHz): 0.586, 0.177, 0.171

**N#Cc1n[nH]nc1S[C@@H](O)[C@@H]1CC[C@@H]2OCC[C@H]2S1, C11H14N4O2S2**

Harmonic vibrations (cm^-1): 19, 38, 51, 54, 80, 94, 128, 136, 172, 186, 226, 239, 263, 289, 297, 322, 326, 370, 414, 428, 489, 490, 492, 535, 539, 563, 588, 618, 667, 691, 698, 725, 735, 765, 814, 824, 844, 904, 937, 955, 966, 1001, 1005, 1028, 1074, 1086, 1107, 1113, 1123, 1135, 1176, 1183, 1183, 1222, 1238, 1240, 1261, 1266, 1277, 1286, 1292, 1308, 1320, 1340, 1350, 1366, 1374, 1388, 1393, 1435, 1436, 1447, 1466, 1482, 1504, 1505, 1518, 1534, 2299, 2952, 3035, 3041, 3056, 3062, 3063, 3065, 3080, 3094, 3103, 3121, 3130, 3668, 3744
Zero-point energy: 161.5 kcal/mol
Entropy at 298.15 K (vibrations below 60 cm^-1 counted as 60): 566.8 J/(mol K)
Rotational constants (GHz): 0.849, 0.142, 0.135

**N#Cc1n[nH]nc1S[C@@H](O)[C@@H]1CC[C@H]2OCC[C@H]2S1, C11H14N4O2S2**

Harmonic vibrations (cm^-1): 9, 30, 34, 64, 75, 89, 127, 144, 168, 190, 199, 265, 271, 286, 300, 323, 329, 402, 456, 472, 491, 512, 520, 530, 573, 576, 589, 606, 613, 635, 679, 714, 719, 733, 750, 853, 883, 928, 943, 958, 996, 1003, 1015, 1034, 1062, 1084, 1108, 1113, 1124, 1132, 1150, 1194, 1206, 1222, 1231, 1240, 1254, 1257, 1268, 1283, 1305, 1311, 1320, 1324, 1337, 1341, 1358, 1386, 1392, 1411, 1420, 1439, 1469, 1492, 1497, 1504, 1519, 1524, 2297, 2957, 3000, 3039, 3052, 3061, 3066, 3090, 3093, 3095, 3113, 3125, 3133, 3665, 3711
Zero-point energy: 161.3 kcal/mol
Entropy at 298.15 K (vibrations below 60 cm^-1 counted as 60): 564.6 J/(mol K)
Rotational constants (GHz): 0.737, 0.170, 0.156

**CS[C@@H]1CCCCN1[C@@H](C)Br, C8H16BrNS**

Harmonic vibrations (cm^-1): 60, 63, 76, 110, 148, 172, 186, 229, 233, 266, 295, 318, 345, 373, 433, 468, 469, 533, 614, 732, 745, 800, 841, 886, 910, 958, 971, 983, 998, 1015, 1047, 1073, 1082, 1110, 1139, 1155, 1185, 1201, 1256, 1264, 1287, 1302, 1325, 1361, 1367, 1375, 1390, 1398, 1406, 1410, 1443, 1474, 1482, 1490, 1491, 1493, 1499, 1509, 1512, 2975, 2979, 3026, 3035, 3040, 3048, 3050, 3085, 3093, 3104, 3123, 3135, 3141, 3150, 3153, 3170
Zero-point energy: 147.3 kcal/mol
Entropy at 298.15 K (vibrations below 60 cm^-1 counted as 60): 476.3 J/(mol K)
Rotational constants (GHz): 0.815, 0.556, 0.411

**CS[C@@H]1CCCCN1[C@H](C)Br, C8H16BrNS**

Harmonic vibrations (cm^-1): 51, 76, 97, 121, 142, 152, 204, 207, 252, 274, 302, 312, 369, 380, 407, 448, 491, 570, 584, 736, 743, 811, 836, 865, 915, 940, 968, 980, 986, 1005, 1045, 1065, 1082, 1104, 1140, 1156, 1172, 1196, 1246, 1278, 1284, 1300, 1339, 1358, 1370, 1383, 1392, 1396, 1402, 1422, 1459, 1473, 1486, 1490, 1490, 1492, 1496, 1504, 1517, 3001, 3015, 3022, 3041, 3043, 3049, 3056, 3086, 3108, 3113, 3126, 3129, 3135, 3148, 3151, 3169
Zero-point energy: 147.5 kcal/mol
Entropy at 298.15 K (vibrations below 60 cm^-1 counted as 60): 472.0 J/(mol K)
Rotational constants (GHz): 0.803, 0.561, 0.466

**O=C(Nc1ccccc1)c1nc(NNC(F)F)sc1B(O)O, C11H11BF2N4O3S**

Harmonic vibrations (cm^-1): 24, 26, 39, 43, 57, 68, 78, 96, 112, 142, 158, 203, 213, 249, 260, 285, 313, 323, 354, 390, 412, 413, 492, 508, 519, 524, 552, 568, 580, 590, 620, 626, 642, 654, 682, 696, 702, 717, 752, 768, 794, 796, 848, 861, 878, 895, 923, 966, 986, 1006, 1016, 1021, 1050, 1051, 1064, 1110, 1165, 1174, 1188, 1193, 1200, 1215, 1233, 1272, 1315, 1335, 1349, 1361, 1387, 1389, 1399, 1446, 1469, 1481, 1518, 1533, 1558, 1590, 1604, 1648, 1654, 1709, 3134, 3171, 3188, 3198, 3211, 3259, 3455, 3540, 3544, 3558, 3861
Zero-point energy: 149.0 kcal/mol
Entropy at 298.15 K (vibrations below 60 cm^-1 counted as 60): 616.5 J/(mol K)
Rotational constants (GHz): 0.353, 0.129, 0.097